Reaction thermochemistry (calculated, isolated molecules, 298.15 K, ±1.8 kJ/mol):

reaction	type	ΔH (kJ/mol)	ΔG (kJ/mol)	log10 K
C=Cc1cscn1 ⇌ C#Cc1cscn1 + [H][H] (hydrogen)	reverse of the hydrogenation of the C#C bond to C=C	185.1	147.6	-25.9
O=CC(=O)F + [H][H] (hydrogen) ⇌ O=C(F)CO	reverse of the loss of hydrogen from the alcohol	-113.4	-77.4	13.6